Relaxed molecules, calculated positions (Å). Atoms in the order of the SMILES, hydrogens last

# OCc1ccc(O)o1

atom x y z
O1 2.11 -1.68 -0.07
C2 1.23 -1.07 -1.01
C3 0.09 -0.36 -0.38
C4 -1.23 -0.61 -0.26
C5 -1.80 0.48 0.49
C6 -0.76 1.29 0.77
O7 -0.70 2.45 1.44
O8 0.40 0.83 0.26
H9 2.42 -0.99 0.53
H10 1.78 -0.39 -1.66
H11 0.84 -1.88 -1.62
H12 -1.75 -1.46 -0.66
H13 -2.83 0.63 0.78
H14 0.20 2.78 1.40

Bonds of each atom but hydrogen, with their lengths:
O1: C2 1.42, H9 0.97
C2: O1 1.42, C3 1.48, H10 1.09, H11 1.09
C3: C2 1.48, C4 1.35, O8 1.39
C4: C3 1.35, C5 1.44, H12 1.07
C5: C4 1.44, C6 1.35, H13 1.08
C6: C5 1.35, O7 1.34, O8 1.35
O7: C6 1.34, H14 0.96
O8: C3 1.39, C6 1.35

Angles: O1–C2–C3 114°, C2–C3–C4 135°, C2–C3–O8 116°, C4–C3–O8 110°, C3–C4–C5 107°, C4–C5–C6 105°, C5–C6–O7 131°, C5–C6–O8 112°, O7–C6–O8 116°, C3–O8–C6 106°

# CO[C@H]1CC[C@H](F)C1

atom x y z
C1 -1.61 -0.10 2.07
O2 -0.98 -0.74 0.98
C3 -0.71 0.15 -0.10
C4 0.53 1.01 0.17
C5 1.68 0.09 -0.24
C6 1.17 -0.53 -1.53
F7 1.36 0.40 -2.56
C8 -0.33 -0.72 -1.31
H9 -0.97 0.67 2.52
H10 -2.55 0.37 1.76
H11 -1.82 -0.87 2.81
H12 -1.60 0.76 -0.29
H13 0.52 1.89 -0.47
H14 0.59 1.35 1.20
H15 1.82 -0.70 0.50
H16 2.63 0.60 -0.39
H17 1.69 -1.43 -1.83
H18 -0.56 -1.76 -1.07
H19 -0.86 -0.44 -2.21

Bonds of each atom but hydrogen, with their lengths:
C1: O2 1.41, H9 1.10, H10 1.10, H11 1.09
O2: C1 1.41, C3 1.43
C3: O2 1.43, C4 1.53, C8 1.54, H12 1.10
C4: C3 1.53, C5 1.53, H13 1.09, H14 1.09
C5: C4 1.53, C6 1.52, H15 1.09, H16 1.09
C6: C5 1.52, F7 1.40, C8 1.53, H17 1.08
F7: C6 1.40
C8: C3 1.54, C6 1.53, H18 1.09, H19 1.08

Angles: C1–O2–C3 113°, O2–C3–C4 112°, O2–C3–C8 107°, C4–C3–C8 105°, C3–C4–C5 103°, C4–C5–C6 103°, C5–C6–F7 108°, C5–C6–C8 105°, F7–C6–C8 109°, C3–C8–C6 107°

C6 [C@H]: H17, F7, C8 anticlockwise seen from C5

# CO[SiH2]OCc1ccc([N+](=O)[O-])cc1

atom x y z
C1 -0.89 1.76 -1.55
O2 -1.79 1.86 -0.45
Si3 -3.02 0.82 -0.21
O4 -2.53 -0.71 0.09
C5 -1.70 -1.03 1.20
C6 -0.24 -0.86 0.84
C7 0.52 0.15 1.42
C8 1.84 0.34 1.05
C9 2.39 -0.50 0.09
N10 3.79 -0.30 -0.31
O11 4.23 -1.04 -1.17
O12 4.41 0.59 0.25
C13 1.65 -1.51 -0.50
C14 0.33 -1.69 -0.12
H15 -0.39 2.71 -1.66
H16 -0.15 0.98 -1.37
H17 -1.43 1.53 -2.48
H18 -3.72 1.36 0.96
H19 -3.86 0.70 -1.41
H20 -1.90 -2.07 1.46
H21 -1.95 -0.41 2.06
H22 0.07 0.81 2.15
H23 2.45 1.12 1.48
H24 2.12 -2.14 -1.24
H25 -0.26 -2.47 -0.58

Bonds of each atom but hydrogen, with their lengths:
C1: O2 1.42, H15 1.08, H16 1.09, H17 1.10
O2: C1 1.42, Si3 1.63
Si3: O2 1.63, O4 1.63, H18 1.47, H19 1.47
O4: Si3 1.63, C5 1.42
C5: O4 1.42, C6 1.51, H20 1.09, H21 1.09
C6: C5 1.51, C7 1.39, C14 1.39
C7: C6 1.39, C8 1.38, H22 1.08
C8: C7 1.38, C9 1.39, H23 1.08
C9: C8 1.39, N10 1.47, C13 1.38
N10: C9 1.47, O11 1.22, O12 1.22
O11: N10 1.22
O12: N10 1.22
C13: C9 1.38, C14 1.39, H24 1.08
C14: C6 1.39, C13 1.39, H25 1.08

Angles: C1–O2–Si3 123°, O2–Si3–O4 113°, Si3–O4–C5 122°, O4–C5–C6 111°, C5–C6–C7 121°, C5–C6–C14 120°, C7–C6–C14 120°, C6–C7–C8 121°, C7–C8–C9 119°, C8–C9–N10 119°, C8–C9–C13 122°, N10–C9–C13 120°, C9–N10–O11 117°, C9–N10–O12 117°, O11–N10–O12 126°, C9–C13–C14 119°, C6–C14–C13 120°

# CC/C=C/[C@H](O)c1ccncc1

atom x y z
C1 1.94 -2.99 1.09
C2 2.55 -1.64 0.73
C3 1.72 -0.90 -0.27
C4 1.12 0.27 -0.04
C5 0.27 0.97 -1.06
O6 0.80 2.25 -1.38
C7 -1.14 1.16 -0.56
C8 -1.93 0.05 -0.27
C9 -3.22 0.24 0.20
N10 -3.77 1.44 0.41
C11 -3.00 2.50 0.13
C12 -1.70 2.41 -0.35
H13 2.56 -3.53 1.80
H14 0.95 -2.86 1.53
H15 1.82 -3.61 0.20
H16 2.67 -1.03 1.63
H17 3.55 -1.80 0.32
H18 1.59 -1.38 -1.23
H19 1.23 0.77 0.91
H20 0.22 0.35 -1.96
H21 1.73 2.13 -1.58
H22 -1.54 -0.96 -0.40
H23 -3.85 -0.61 0.43
H24 -3.45 3.47 0.29
H25 -1.13 3.30 -0.56

Bonds of each atom but hydrogen, with their lengths:
C1: C2 1.52, H13 1.09, H14 1.09, H15 1.09
C2: C1 1.52, C3 1.50, H16 1.09, H17 1.09
C3: C2 1.50, C4 1.33, H18 1.08
C4: C3 1.33, C5 1.50, H19 1.08
C5: C4 1.50, O6 1.42, C7 1.51, H20 1.09
O6: C5 1.42, H21 0.96
C7: C5 1.51, C8 1.39, C12 1.39
C8: C7 1.39, C9 1.39, H22 1.09
C9: C8 1.39, N10 1.34, H23 1.08
N10: C9 1.34, C11 1.34
C11: N10 1.34, C12 1.39, H24 1.08
C12: C7 1.39, C11 1.39, H25 1.08

Angles: C1–C2–C3 112°, C2–C3–C4 125°, C3–C4–C5 123°, C4–C5–O6 111°, C4–C5–C7 111°, O6–C5–C7 108°, C5–C7–C8 120°, C5–C7–C12 123°, C8–C7–C12 117°, C7–C8–C9 119°, C8–C9–N10 124°, C9–N10–C11 116°, N10–C11–C12 124°, C7–C12–C11 119°

C5 [C@H]: H20, O6, C7 anticlockwise seen from C4
C3=C4 E: C2 and C5 on opposite sides

# COC(=O)[C@H](O)/C=C\C(=O)CCO

atom x y z
C1 -0.67 -2.45 1.96
O2 0.43 -1.52 1.99
C3 0.83 -1.11 0.79
O4 0.38 -1.53 -0.25
C5 2.00 -0.12 0.89
O6 2.00 0.62 2.08
C7 2.08 0.75 -0.34
C8 1.09 1.50 -0.83
C9 -0.28 1.52 -0.26
O10 -0.47 1.30 0.93
C11 -1.43 1.72 -1.20
C12 -1.90 0.36 -1.73
O13 -0.91 -0.28 -2.51
H14 -0.39 -3.34 1.41
H15 -0.86 -2.68 3.00
H16 -1.53 -1.98 1.50
H17 2.89 -0.74 0.93
H18 1.15 1.10 2.08
H19 3.03 0.77 -0.85
H20 1.24 2.07 -1.74
H21 -1.14 2.35 -2.04
H22 -2.24 2.19 -0.65
H23 -2.76 0.52 -2.37
H24 -2.20 -0.27 -0.89
H25 -0.33 -0.77 -1.91

Bonds of each atom but hydrogen, with their lengths:
C1: O2 1.44, H14 1.08, H15 1.08, H16 1.08
O2: C1 1.44, C3 1.33
C3: O2 1.33, O4 1.21, C5 1.54
O4: C3 1.21
C5: C3 1.54, O6 1.40, C7 1.51, H17 1.09
O6: C5 1.40, H18 0.98
C7: C5 1.51, C8 1.34, H19 1.08
C8: C7 1.34, C9 1.48, H20 1.08
C9: C8 1.48, O10 1.22, C11 1.50
O10: C9 1.22
C11: C9 1.50, C12 1.53, H21 1.09, H22 1.09
C12: C11 1.53, O13 1.41, H23 1.08, H24 1.09
O13: C12 1.41, H25 0.97

Angles: C1–O2–C3 114°, O2–C3–O4 124°, O2–C3–C5 112°, O4–C3–C5 124°, C3–C5–O6 113°, C3–C5–C7 111°, O6–C5–C7 113°, C5–C7–C8 126°, C7–C8–C9 123°, C8–C9–O10 121°, C8–C9–C11 118°, O10–C9–C11 121°, C9–C11–C12 109°, C11–C12–O13 112°

C5 [C@H]: H17, O6, C7 anticlockwise seen from C3
C7=C8 Z: C5 and C9 on the same side

# C=NOC(=O)CC(=C)C

atom x y z
C1 0.79 -1.69 3.36
N2 0.42 -1.28 2.21
O3 0.84 0.06 2.05
C4 0.48 0.62 0.85
O5 0.81 1.75 0.66
C6 -0.30 -0.25 -0.12
C7 -0.59 0.46 -1.41
C8 -1.84 0.80 -1.73
C9 0.58 0.73 -2.31
H10 1.33 -1.06 4.06
H11 0.52 -2.71 3.60
H12 -1.21 -0.56 0.38
H13 0.28 -1.16 -0.29
H14 -2.67 0.59 -1.07
H15 -2.07 1.29 -2.66
H16 1.08 -0.20 -2.57
H17 0.26 1.23 -3.22
H18 1.30 1.37 -1.80

Bonds of each atom but hydrogen, with their lengths:
C1: N2 1.28, H10 1.09, H11 1.08
N2: C1 1.28, O3 1.41
O3: N2 1.41, C4 1.37
C4: O3 1.37, O5 1.19, C6 1.52
O5: C4 1.19
C6: C4 1.52, C7 1.50, H12 1.08, H13 1.09
C7: C6 1.50, C8 1.33, C9 1.50
C8: C7 1.33, H14 1.08, H15 1.08
C9: C7 1.50, H16 1.09, H17 1.09, H18 1.09

Angles: C1–N2–O3 109°, N2–O3–C4 114°, O3–C4–O5 117°, O3–C4–C6 117°, O5–C4–C6 126°, C4–C6–C7 112°, C6–C7–C8 121°, C6–C7–C9 117°, C8–C7–C9 123°

# CC#C/C=C/c1cccc(N)c1

atom x y z
C1 5.55 0.17 0.34
C2 4.09 0.14 0.40
C3 2.89 0.10 0.44
C4 1.47 0.05 0.52
C5 0.67 -0.05 -0.55
C6 -0.79 -0.11 -0.54
C7 -1.46 -0.34 -1.75
C8 -2.84 -0.41 -1.79
C9 -3.59 -0.24 -0.63
C10 -2.94 0.00 0.59
N11 -3.68 0.12 1.77
C12 -1.55 0.07 0.62
H13 5.89 0.64 -0.59
H14 5.96 -0.83 0.38
H15 5.96 0.75 1.17
H16 1.04 0.09 1.52
H17 1.14 -0.10 -1.53
H18 -0.88 -0.47 -2.66
H19 -3.35 -0.60 -2.72
H20 -4.67 -0.30 -0.66
H21 -4.62 0.46 1.63
H22 -3.22 0.63 2.50
H23 -1.06 0.26 1.56

Bonds of each atom but hydrogen, with their lengths:
C1: C2 1.46, H13 1.10, H14 1.08, H15 1.09
C2: C1 1.46, C3 1.20
C3: C2 1.20, C4 1.42
C4: C3 1.42, C5 1.34, H16 1.09
C5: C4 1.34, C6 1.46, H17 1.09
C6: C5 1.46, C7 1.40, C12 1.40
C7: C6 1.40, C8 1.38, H18 1.09
C8: C7 1.38, C9 1.39, H19 1.08
C9: C8 1.39, C10 1.40, H20 1.08
C10: C9 1.40, N11 1.40, C12 1.39
N11: C10 1.40, H21 1.01, H22 1.00
C12: C6 1.40, C10 1.39, H23 1.08

Angles: C1–C2–C3 179°, C2–C3–C4 179°, C3–C4–C5 124°, C4–C5–C6 126°, C5–C6–C7 119°, C5–C6–C12 123°, C7–C6–C12 119°, C6–C7–C8 121°, C7–C8–C9 121°, C8–C9–C10 120°, C9–C10–N11 120°, C9–C10–C12 119°, N11–C10–C12 120°, C6–C12–C10 121°

C4=C5 E: C3 and C6 on opposite sides

# COCOC(=O)CP(=O)(OC)OC

atom x y z
C1 1.94 1.21 -1.95
O2 2.53 -0.07 -1.73
C3 2.92 -0.27 -0.43
O4 1.78 -0.49 0.42
C5 1.40 0.52 1.24
O6 2.01 1.54 1.39
C7 0.10 0.18 1.91
P8 -1.24 0.08 0.71
O9 -1.22 1.12 -0.32
O10 -2.46 0.06 1.70
C11 -3.78 0.04 1.14
O12 -1.24 -1.39 0.13
C13 -0.79 -1.65 -1.21
H14 2.60 2.00 -1.59
H15 1.81 1.31 -3.02
H16 0.97 1.29 -1.46
H17 3.49 -1.19 -0.40
H18 3.49 0.57 -0.02
H19 -0.14 0.97 2.62
H20 0.18 -0.77 2.43
H21 -4.47 0.15 1.97
H22 -3.91 0.86 0.44
H23 -3.96 -0.91 0.64
H24 -1.23 -2.59 -1.51
H25 -1.11 -0.85 -1.88
H26 0.30 -1.72 -1.23

Bonds of each atom but hydrogen, with their lengths:
C1: O2 1.43, H14 1.09, H15 1.08, H16 1.09
O2: C1 1.43, C3 1.37
C3: O2 1.37, O4 1.44, H17 1.08, H18 1.09
O4: C3 1.44, C5 1.36
C5: O4 1.36, O6 1.20, C7 1.50
O6: C5 1.20
C7: C5 1.50, P8 1.80, H19 1.09, H20 1.09
P8: C7 1.80, O9 1.46, O10 1.57, O12 1.58
O9: P8 1.46
O10: P8 1.57, C11 1.43
C11: O10 1.43, H21 1.08, H22 1.09, H23 1.09
O12: P8 1.58, C13 1.44
C13: O12 1.44, H24 1.08, H25 1.09, H26 1.09

Angles: C1–O2–C3 113°, O2–C3–O4 111°, C3–O4–C5 118°, O4–C5–O6 125°, O4–C5–C7 110°, O6–C5–C7 125°, C5–C7–P8 111°, C7–P8–O9 115°, C7–P8–O10 99°, C7–P8–O12 107°, O9–P8–O10 118°, O9–P8–O12 114°, O10–P8–O12 103°, P8–O10–C11 118°, P8–O12–C13 121°